Computed conformers (gas phase, atoms numbered as in the SMILES, hydrogens last, from a machine-learned potential, ±0.4 kJ/mol):

CCO[C@H]1CNCc2c1ccn2CNC(N)=O

| conformer | shape | ΔE (kJ/mol) |
| --- | --- | --- |
| 1 | C1-C2-O3-C4 178°; C2-O3-C4-C5 81°; C11-N12-C13-N14 -77°; N12-C13-N14-C15 -93°; C13-N14-C15-N16 167° | 0.00 |
| 2 | C1-C2-O3-C4 -169°; C2-O3-C4-C5 -64°; C11-N12-C13-N14 84°; N12-C13-N14-C15 -82°; C13-N14-C15-N16 167° | 4.91 |
| 3 | C1-C2-O3-C4 173°; C2-O3-C4-C5 73°; C11-N12-C13-N14 83°; N12-C13-N14-C15 101°; C13-N14-C15-N16 -170° | 6.14 |
| 4 | C1-C2-O3-C4 173°; C2-O3-C4-C5 76°; C11-N12-C13-N14 -94°; N12-C13-N14-C15 -105°; C13-N14-C15-N16 171° | 6.88 |
| 5 | C1-C2-O3-C4 -167°; C2-O3-C4-C5 -64°; C11-N12-C13-N14 -83°; N12-C13-N14-C15 82°; C13-N14-C15-N16 -171° | 7.74 |

CC(C)(C)COC(=S)CC#N

| conformer | shape | ΔE (kJ/mol) |
| --- | --- | --- |
| 1 | C1-C2-C5-O6 60°; C2-C5-O6-C7 -175°; C5-O6-C7-S8 -2°; O6-C7-C9-C10 -37° | 0.00 |
| 2 | C1-C2-C5-O6 62°; C2-C5-O6-C7 -113°; C5-O6-C7-S8 -5°; O6-C7-C9-C10 -51° | 3.67 |
| 3 | C1-C2-C5-O6 -61°; C2-C5-O6-C7 -179°; C5-O6-C7-S8 0°; O6-C7-C9-C10 -177° | 4.62 |
| 4 | C1-C2-C5-O6 179°; C2-C5-O6-C7 114°; C5-O6-C7-S8 -1°; O6-C7-C9-C10 -43° | 6.90 |

C=CC/C=C/CC=C

| conformer | shape | ΔE (kJ/mol) |
| --- | --- | --- |
| 1 | C1-C2-C3-C4 -117°; C2-C3-C4-C5 -117°; C4-C5-C6-C7 -117°; C5-C6-C7-C8 -117° | 0.00 |
| 2 | C1-C2-C3-C4 116°; C2-C3-C4-C5 116°; C4-C5-C6-C7 -116°; C5-C6-C7-C8 -116° | 0.14 |
| 3 | C1-C2-C3-C4 117°; C2-C3-C4-C5 117°; C4-C5-C6-C7 -117°; C5-C6-C7-C8 10° | 0.77 |
| 4 | C1-C2-C3-C4 -116°; C2-C3-C4-C5 -116°; C4-C5-C6-C7 -116°; C5-C6-C7-C8 8° | 0.79 |
| 5 | C1-C2-C3-C4 -117°; C2-C3-C4-C5 -115°; C4-C5-C6-C7 -9°; C5-C6-C7-C8 118° | 1.36 |